Conformers, calculated (gas phase, atoms numbered as in the SMILES, hydrogens last, ±0.004 eV):

**C[C@H]1CCC[C@@](C)([C@@H](C)N(C)C(=O)n2ncc(N)n2)C1**

{"conformer": "1", "shape": "C5-C6-C8-C9 54°; C6-C8-N10-C11 -85°; C8-N10-C12-O13 7°; N10-C12-N14-N15 -144°; C16-C17-N18-H42 -38°; C1 on C2 equatorial; C7 on C6 axial; C8 on C6 equatorial", "delta_e_ev": 0.000}
{"conformer": "2", "shape": "C5-C6-C8-C9 -51°; C6-C8-N10-C11 -87°; C8-N10-C12-O13 -13°; N10-C12-N14-N15 -53°; C16-C17-N18-H42 -166°; C1 on C2 equatorial; C7 on C6 axial; C8 on C6 equatorial", "delta_e_ev": 0.022}
{"conformer": "3", "shape": "C5-C6-C8-C9 85°; C6-C8-N10-C11 -73°; C8-N10-C12-O13 157°; N10-C12-N14-N15 -45°; C16-C17-N18-H42 169°; C1 on C2 equatorial; C7 on C6 axial; C8 on C6 equatorial", "delta_e_ev": 0.053}
{"conformer": "4", "shape": "C5-C6-C8-C9 -66°; C6-C8-N10-C11 100°; C8-N10-C12-O13 18°; N10-C12-N14-N15 54°; C16-C17-N18-H42 166°; C1 on C2 equatorial; C7 on C6 axial; C8 on C6 equatorial", "delta_e_ev": 0.069}
{"conformer": "5", "shape": "C5-C6-C8-C9 83°; C6-C8-N10-C11 123°; C8-N10-C12-O13 -9°; N10-C12-N14-N15 -44°; C16-C17-N18-H42 -39°; C1 on C2 equatorial; C7 on C6 axial; C8 on C6 equatorial", "delta_e_ev": 0.081}

**C[C@H]1CCC[C@](C)(OC(F)(F)F)[C@@H]1F**

{"conformer": "1", "shape": "C5-C6-O8-C9 86°; C6-O8-C9-F10 -167°; C1 on C2 equatorial; C7 on C6 equatorial; O8 on C6 axial; F14 on C13 equatorial", "delta_e_ev": 0.000}
{"conformer": "2", "shape": "C5-C6-O8-C9 -177°; C6-O8-C9-F10 -162°; C1 on C2 equatorial; C7 on C6 equatorial; O8 on C6 axial; F14 on C13 equatorial", "delta_e_ev": 0.077}
{"conformer": "3", "shape": "C5-C6-O8-C9 88°; C6-O8-C9-F10 -167°", "delta_e_ev": 0.273}
{"conformer": "4", "shape": "C5-C6-O8-C9 152°; C6-O8-C9-F10 51°", "delta_e_ev": 0.314}
{"conformer": "5", "shape": "C5-C6-O8-C9 81°; C6-O8-C9-F10 -163°", "delta_e_ev": 0.315}

**C[C@H]1CCC[C@](/C=C/C2CCCC2)(/C=N/O)C1**

{"conformer": "1", "shape": "C5-C6-C7-C8 -5°; C7-C8-C9-C10 121°; C5-C6-C14-N15 -137°; C14-N15-O16-H40 -179°; C1 on C2 equatorial; C7 on C6 equatorial; C14 on C6 axial", "delta_e_ev": 0.000}
{"conformer": "2", "shape": "C5-C6-C7-C8 127°; C7-C8-C9-C10 -120°; C5-C6-C14-N15 18°; C14-N15-O16-H40 -180°; C1 on C2 equatorial; C7 on C6 equatorial; C14 on C6 axial", "delta_e_ev": 0.001}
{"conformer": "3", "shape": "C5-C6-C7-C8 -105°; C7-C8-C9-C10 -3°; C5-C6-C14-N15 12°; C14-N15-O16-H40 179°; C1 on C2 equatorial; C7 on C6 equatorial; C14 on C6 axial", "delta_e_ev": 0.031}
{"conformer": "4", "shape": "C5-C6-C7-C8 -4°; C7-C8-C9-C10 6°; C5-C6-C14-N15 -137°; C14-N15-O16-H40 -179°; C1 on C2 equatorial; C7 on C6 equatorial; C14 on C6 axial", "delta_e_ev": 0.035}
{"conformer": "5", "shape": "C5-C6-C7-C8 126°; C7-C8-C9-C10 -5°; C5-C6-C14-N15 16°; C14-N15-O16-H40 180°; C1 on C2 equatorial; C7 on C6 equatorial; C14 on C6 axial", "delta_e_ev": 0.035}

**C[C@H]1CCC[C@H](/C=N/O)CC[C@@H]1CCCc1ccns1**

{"conformer": "1", "shape": "C5-C6-C7-N8 0°; C7-N8-O9-H33 180°; C11-C12-C13-C14 69°; C12-C13-C14-C15 57°; C13-C14-C15-C16 53°", "delta_e_ev": 0.000}
{"conformer": "2", "shape": "C5-C6-C7-N8 1°; C7-N8-O9-H33 -179°; C11-C12-C13-C14 70°; C12-C13-C14-C15 60°; C13-C14-C15-C16 56°", "delta_e_ev": 0.000}
{"conformer": "3", "shape": "C5-C6-C7-N8 -121°; C7-N8-O9-H33 179°; C11-C12-C13-C14 52°; C12-C13-C14-C15 177°; C13-C14-C15-C16 -180°", "delta_e_ev": 0.015}
{"conformer": "4", "shape": "C5-C6-C7-N8 114°; C7-N8-O9-H33 -180°; C11-C12-C13-C14 160°; C12-C13-C14-C15 -58°; C13-C14-C15-C16 -56°", "delta_e_ev": 0.024}
{"conformer": "5", "shape": "C5-C6-C7-N8 119°; C7-N8-O9-H33 180°; C11-C12-C13-C14 56°; C12-C13-C14-C15 60°; C13-C14-C15-C16 174°", "delta_e_ev": 0.047}